## Calculated reaction energies (gas phase, 298.15 K, machine-learned potential, ±0.9 kcal/mol)

reaction,type,heat of reaction (kcal/mol),Gibbs energy of reaction (kcal/mol)
O=C(NC(CO)C1CC1)c1cccc(Cl)c1 + hydrogen chloride (Cl) -> O=C(NC(CO)C1CC1)c1ccccc1 + chlorine (ClCl),reverse of the chlorination of the aromatic ring,28.8,28.1